Geometry (calculated, isolated molecules, Å, at the energy minimum)

CC(C)[C@]12CCC[C@H]1CCSCC2, C12H22S:

Rotational constants (GHz): 0.988, 0.586, 0.464

35
CC(C)[C@]12CCC[C@H]1CCSCC2 C12H22S
C 2.079 -0.830 -1.524
C 1.461 -0.242 -0.254
C 2.336 0.937 0.179
C -0.047 0.109 -0.403
C -0.238 1.352 -1.316
C -0.427 2.554 -0.397
C -1.235 1.959 0.746
C -0.635 0.564 0.981
C -1.661 -0.314 1.692
C -1.208 -1.722 2.071
S -1.629 -2.984 0.855
C -0.589 -2.474 -0.526
C -0.808 -1.058 -1.064
H 3.142 -1.013 -1.365
H 1.625 -1.770 -1.828
H 1.992 -0.132 -2.358
H 1.531 -0.998 0.536
H 3.349 0.585 0.374
H 2.397 1.687 -0.610
H 1.979 1.428 1.083
H -1.150 1.217 -1.904
H 0.579 1.474 -2.028
H -0.935 3.382 -0.891
H 0.531 2.925 -0.033
H -2.277 1.847 0.431
H -1.233 2.567 1.652
H 0.206 0.668 1.671
H -2.578 -0.385 1.102
H -1.931 0.218 2.609
H -1.715 -2.054 2.977
H -0.135 -1.755 2.274
H 0.451 -2.647 -0.255
H -0.835 -3.195 -1.308
H -1.877 -0.836 -1.053
H -0.518 -1.063 -2.119

CC(C)[C@]12CCC[C@@H]1CNCC2, C11H21N:

Rotational constants (GHz): 1.176, 0.950, 0.720

33
CC(C)[C@]12CCC[C@@H]1CNCC2 C11H21N
C 1.926 1.688 0.098
C 0.954 0.637 0.643
C 0.432 1.152 1.987
C -0.127 0.256 -0.414
C -1.247 1.305 -0.483
C -2.314 0.868 0.557
C -2.004 -0.605 0.927
C -0.958 -1.008 -0.102
C -0.097 -2.236 0.090
N 0.611 -2.460 -1.174
C 1.409 -1.320 -1.631
C 0.547 -0.064 -1.756
H 2.560 1.300 -0.697
H 2.579 2.039 0.896
H 1.389 2.554 -0.293
H 1.541 -0.258 0.859
H 1.281 1.374 2.634
H -0.131 2.078 1.865
H -0.195 0.436 2.509
H -0.892 2.321 -0.306
H -1.681 1.289 -1.485
H -2.290 1.504 1.440
H -3.313 0.957 0.132
H -2.890 -1.236 0.854
H -1.637 -0.695 1.947
H -1.512 -1.198 -1.029
H -0.715 -3.113 0.288
H 0.575 -2.107 0.951
H 1.202 -3.276 -1.102
H 2.263 -1.111 -0.971
H 1.819 -1.579 -2.608
H -0.234 -0.253 -2.495
H 1.151 0.762 -2.131

CC(C)[C@]12CCC[C@H]1N(C(=O)C1CCC1)CCCO2, C16H27NO2:

Rotational constants (GHz): 0.516, 0.321, 0.276

46
CC(C)[C@]12CCC[C@H]1N(C(=O)C1CCC1)CCCO2 C16H27NO2
C -0.910 1.848 1.811
C -0.523 1.968 0.337
C -0.850 3.372 -0.161
C -1.175 0.886 -0.550
C -2.701 0.780 -0.361
C -2.960 -0.555 0.341
C -1.876 -1.457 -0.238
C -0.649 -0.545 -0.190
N 0.498 -0.992 -0.957
C 1.740 -1.180 -0.423
O 2.696 -1.465 -1.134
C 1.899 -1.073 1.079
C 3.260 -1.509 1.653
C 2.511 -2.160 2.836
C 1.229 -2.150 1.978
C 0.365 -1.163 -2.399
C 0.775 0.085 -3.174
C 0.329 1.330 -2.427
O -1.001 1.185 -1.940
H -1.975 2.024 1.959
H -0.669 0.876 2.241
H -0.372 2.599 2.389
H 0.562 1.830 0.283
H -1.927 3.547 -0.141
H -0.509 3.532 -1.180
H -0.380 4.117 0.481
H -3.137 0.759 -1.359
H -3.125 1.632 0.165
H -2.821 -0.456 1.420
H -3.968 -0.928 0.170
H -1.715 -2.380 0.317
H -2.129 -1.718 -1.267
H -0.336 -0.513 0.848
H 1.636 -0.071 1.425
H 3.715 -2.247 0.997
H 3.985 -0.729 1.871
H 2.869 -3.123 3.192
H 2.422 -1.479 3.681
H 1.103 -3.082 1.427
H 0.289 -1.896 2.466
H 0.973 -2.013 -2.696
H -0.677 -1.388 -2.604
H 0.318 0.050 -4.164
H 1.857 0.115 -3.300
H 0.331 2.199 -3.087
H 1.023 1.535 -1.613

CC(C)[C@]12CCCC[C@]1(F)C[C@H](Cl)[C@H]2S, C12H20ClFS:

Rotational constants (GHz): 0.646, 0.402, 0.397

35
CC(C)[C@]12CCCC[C@]1(F)C[C@H](Cl)[C@H]2S C12H20ClFS
C -2.162 1.074 0.228
C -1.426 -0.241 -0.038
C -2.197 -1.019 -1.108
C 0.095 -0.148 -0.400
C 0.672 -1.572 -0.465
C 0.595 -2.257 0.906
C 1.236 -1.435 2.030
C 0.801 0.037 2.042
C 0.942 0.601 0.651
F 2.303 0.381 0.281
C 0.769 2.078 0.377
C 0.836 2.111 -1.150
Cl -0.038 3.511 -1.838
C 0.266 0.761 -1.659
S 1.200 0.105 -3.064
H -1.854 1.544 1.160
H -3.228 0.866 0.317
H -2.040 1.800 -0.578
H -1.500 -0.820 0.882
H -1.835 -2.037 -1.228
H -3.248 -1.075 -0.828
H -2.147 -0.530 -2.082
H 1.714 -1.520 -0.773
H 0.164 -2.166 -1.220
H 1.101 -3.221 0.844
H -0.444 -2.481 1.156
H 2.319 -1.462 1.910
H 1.013 -1.890 2.995
H -0.236 0.142 2.366
H 1.419 0.609 2.735
H -0.182 2.456 0.734
H 1.569 2.658 0.832
H 1.861 2.227 -1.483
H -0.708 0.951 -2.103
H 2.368 -0.038 -2.425

CC(C)[C@]12CCCC[C@H]1CC[C@H](CCO)C2, C15H28O:

Rotational constants (GHz): 0.733, 0.385, 0.323

44
CC(C)[C@]12CCCC[C@H]1CC[C@H](CCO)C2 C15H28O
C 2.455 0.915 -1.302
C 1.333 -0.087 -1.575
C 1.935 -1.493 -1.607
C 0.110 0.036 -0.613
C -1.074 -0.769 -1.187
C -1.618 -0.216 -2.504
C -1.992 1.257 -2.377
C -0.837 2.078 -1.805
C -0.325 1.516 -0.476
C -1.352 1.722 0.640
C -0.843 1.197 1.973
C -0.516 -0.289 1.883
C -0.030 -0.812 3.233
C 0.159 -2.318 3.336
O 1.335 -2.803 2.699
C 0.496 -0.531 0.764
H 3.301 0.699 -1.956
H 2.153 1.944 -1.491
H 2.815 0.851 -0.274
H 0.972 0.123 -2.584
H 2.659 -1.562 -2.419
H 1.187 -2.268 -1.767
H 2.459 -1.722 -0.678
H -0.782 -1.814 -1.310
H -1.888 -0.772 -0.459
H -2.490 -0.798 -2.808
H -0.879 -0.338 -3.299
H -2.865 1.350 -1.726
H -2.287 1.657 -3.348
H -1.154 3.113 -1.658
H -0.023 2.104 -2.534
H 0.554 2.094 -0.175
H -1.575 2.790 0.713
H -2.294 1.225 0.401
H 0.065 1.742 2.259
H -1.579 1.372 2.761
H -1.444 -0.822 1.646
H -0.759 -0.519 3.996
H 0.909 -0.315 3.502
H -0.668 -2.834 2.848
H 0.157 -2.617 4.388
H 2.090 -2.403 3.134
H 1.444 -0.081 1.082
H 0.684 -1.600 0.675

CC(C)[C@]12CCCC[C@H]1CC[C@@H](CCO)C2, C15H28O:

Rotational constants (GHz): 0.736, 0.360, 0.312

44
CC(C)[C@]12CCCC[C@H]1CC[C@@H](CCO)C2 C15H28O
C -0.406 2.052 2.347
C 0.062 0.686 1.844
C 1.118 0.150 2.812
C 0.534 0.674 0.356
C 1.904 1.367 0.249
C 2.382 1.620 -1.178
C 1.340 2.390 -1.975
C 0.020 1.632 -1.970
C -0.494 1.401 -0.546
C -1.834 0.663 -0.560
C -1.700 -0.791 -1.007
C -0.665 -1.555 -0.184
C -0.418 -2.957 -0.735
C -1.634 -3.867 -0.718
O -2.187 -4.028 0.582
C 0.655 -0.783 -0.131
H 0.364 2.814 2.226
H -1.306 2.398 1.843
H -0.633 1.988 3.412
H -0.798 0.018 1.916
H 1.944 0.853 2.927
H 1.533 -0.807 2.497
H 0.673 0.007 3.797
H 1.851 2.332 0.762
H 2.649 0.772 0.779
H 2.592 0.673 -1.681
H 3.325 2.169 -1.148
H 1.192 3.376 -1.523
H 1.682 2.555 -2.998
H 0.155 0.683 -2.495
H -0.741 2.185 -2.525
H -0.656 2.399 -0.128
H -2.526 1.189 -1.223
H -2.283 0.689 0.436
H -1.412 -0.830 -2.063
H -2.673 -1.280 -0.931
H -1.055 -1.669 0.830
H -0.057 -2.885 -1.766
H 0.385 -3.432 -0.160
H -2.437 -3.450 -1.323
H -1.374 -4.839 -1.146
H -1.527 -4.451 1.134
H 1.367 -1.324 0.499
H 1.088 -0.789 -1.135